# Computed isomers (isolated molecules, 298.15 K, ±0.9 kJ/mol)

## C9H14O3

isomer: enthalpy above the lowest of these (kJ/mol)
- CC(=O)[C@@H]1CCC(=O)[C@@H](CO)C1: 12.2
- CC(=O)[C@@H]1CCC(=O)[C@H](CO)C1: 0.0

## C8H13NO3

- C=C[C@@H](O/C=C\CN)C(=O)OC: 1.3
- C=C[C@@H](O/C=C/CN)C(=O)OC: 0.0

## C6H7FO

- O=C/C=C\[C@@H]1C[C@H]1F: 12.7
- O=C/C=C\[C@@H]1C[C@@H]1F: 11.2
- O=C/C=C/[C@@H]1C[C@H]1F: 2.1
- O=C/C=C/[C@@H]1C[C@@H]1F: 0.0

## C18H22N4O

- c1ccc2cc(CO[C@@H]3C[C@@H]4CNCN[C@@]45C[C@@H]5N3)ncc2c1: 155.7
- c1ccc2cc(CO[C@@H]3C[C@@H]4CNCN[C@]45C[C@@H]5N3)ncc2c1: 0.0